## Conformers, computed (gas phase, atoms numbered as in the SMILES, hydrogens last, machine-learned potential, ±0.004 eV)

### COc1ccc([C@@H]2CC[C@@H]2[C@H]2CO2)cc1

conformer,shape,relative energy (eV)
1,C1-O2-C3-C4 -1°; C5-C6-C7-C8 6°; C9-C10-C11-C12 103°,0.000
2,C1-O2-C3-C4 1°; C5-C6-C7-C8 152°; C9-C10-C11-C12 94°,0.001
3,C1-O2-C3-C4 0°; C5-C6-C7-C8 -28°; C9-C10-C11-C12 95°,0.006
4,C1-O2-C3-C4 179°; C5-C6-C7-C8 -168°; C9-C10-C11-C12 -24°,0.037
5,C1-O2-C3-C4 179°; C5-C6-C7-C8 -166°; C9-C10-C11-C12 -140°,0.044

### COc1ccc([C@@H]2CC[C@H]2[C@@H]2CO2)cc1

conformer,shape,relative energy (eV)
1,C1-O2-C3-C4 0°; C5-C6-C7-C8 -126°; C9-C10-C11-C12 134°,0.000
2,C1-O2-C3-C4 -178°; C5-C6-C7-C8 -40°; C9-C10-C11-C12 -99°,0.035
3,C1-O2-C3-C4 178°; C5-C6-C7-C8 143°; C9-C10-C11-C12 -101°,0.041
4,C1-O2-C3-C4 0°; C5-C6-C7-C8 -131°; C9-C10-C11-C12 -100°,0.079
5,C1-O2-C3-C4 0°; C5-C6-C7-C8 -14°; C9-C10-C11-C12 33°,0.117

### COc1ccc([C@@H]2CC[C@H]2[C@H]2CO2)cc1

conformer,shape,relative energy (eV)
1,C1-O2-C3-C4 180°; C5-C6-C7-C8 49°; C9-C10-C11-C12 -29°,0.000
2,C1-O2-C3-C4 179°; C5-C6-C7-C8 179°; C9-C10-C11-C12 -27°,0.027
3,C1-O2-C3-C4 -180°; C5-C6-C7-C8 52°; C9-C10-C11-C12 -158°,0.035
4,C1-O2-C3-C4 -1°; C5-C6-C7-C8 -20°; C9-C10-C11-C12 -150°,0.056
5,C1-O2-C3-C4 179°; C5-C6-C7-C8 -36°; C9-C10-C11-C12 100°,0.064

### CC[C@@]1(N)C[C@@H]2C[C@@H](Cl)C[C@@H]2[C@H](C(F)F)C1

conformer,shape,relative energy (eV)
1,C1-C2-C3-N4 -64°; C2-C3-N4-H22 62°; C11-C12-C13-F14 56°; C2 on C3 axial; N4 on C3 equatorial; C7 on C6 equatorial; C10 on C11 axial; C13 on C12 equatorial,0.000
2,C1-C2-C3-N4 65°; C2-C3-N4-H22 -67°; C11-C12-C13-F14 173°; C2 on C3 axial; N4 on C3 equatorial; C7 on C6 equatorial; C10 on C11 axial; C13 on C12 equatorial,0.009
3,C1-C2-C3-N4 -64°; C2-C3-N4-H22 -63°; C11-C12-C13-F14 50°; C2 on C3 axial; N4 on C3 equatorial; C7 on C6 equatorial; C10 on C11 axial; C13 on C12 equatorial,0.027
4,C1-C2-C3-N4 -61°; C2-C3-N4-H22 -58°; C11-C12-C13-F14 171°,0.143
5,C1-C2-C3-N4 -62°; C2-C3-N4-H22 -57°; C11-C12-C13-F14 -174°; C2 on C3 equatorial; N4 on C3 axial; C7 on C6 axial; C10 on C11 equatorial; C13 on C12 axial,0.150

### CC[C@@]1(N)C[C@@H]2C[C@@H](Cl)C[C@H]2[C@@H](C(F)F)C1

conformer,shape,relative energy (eV)
1,C1-C2-C3-N4 -62°; C2-C3-N4-H22 61°; C11-C12-C13-F14 -177°,0.000
2,C1-C2-C3-N4 172°; C2-C3-N4-H22 58°; C11-C12-C13-F14 65°,0.013
3,C1-C2-C3-N4 56°; C2-C3-N4-H22 56°; C11-C12-C13-F14 65°,0.014
4,C1-C2-C3-N4 -62°; C2-C3-N4-H22 -54°; C11-C12-C13-F14 56°,0.037
5,C1-C2-C3-N4 172°; C2-C3-N4-H22 -57°; C11-C12-C13-F14 57°,0.054

### CC[C@@]1(N)C[C@@H]2C[C@H](Cl)C[C@H]2[C@H](C(F)F)C1

conformer,shape,relative energy (eV)
1,C1-C2-C3-N4 -66°; C2-C3-N4-H22 -63°; C11-C12-C13-F14 -178°; C2 on C3 axial; N4 on C3 equatorial; C7 on C6 equatorial; C10 on C11 equatorial; C13 on C12 equatorial,0.000
2,C1-C2-C3-N4 64°; C2-C3-N4-H22 62°; C11-C12-C13-F14 64°; C2 on C3 axial; N4 on C3 equatorial; C7 on C6 equatorial; C10 on C11 equatorial; C13 on C12 equatorial,0.016
3,C1-C2-C3-N4 -61°; C2-C3-N4-H22 65°; C11-C12-C13-F14 179°,0.150
4,C1-C2-C3-N4 56°; C2-C3-N4-H22 60°; C11-C12-C13-F14 179°,0.166
5,C1-C2-C3-N4 170°; C2-C3-N4-H22 -179°; C11-C12-C13-F14 -63°; C2 on C3 axial; N4 on C3 equatorial; C7 on C6 equatorial; C10 on C11 equatorial; C13 on C12 equatorial,0.181